**Conformers, calculated (isolated molecules, atoms numbered as in the SMILES, hydrogens last, machine-learned potential, ±0.004 eV)**

C=CNc1cc(Cl)ccc1F

conformer,shape,energy above the lowest (eV)
1,C1-C2-N3-C4 179°; C2-N3-C4-C5 0°,0.000
2,C1-C2-N3-C4 -8°; C2-N3-C4-C5 -29°,0.073
3,C1-C2-N3-C4 180°; C2-N3-C4-C5 180°,0.140
4,C1-C2-N3-C4 6°; C2-N3-C4-C5 120°,0.172

C=CNc1cc(SCC=O)on1

conformer,shape,energy above the lowest (eV)
1,C1-C2-N3-C4 -179°; C2-N3-C4-C5 180°; C5-C6-S7-C8 4°; C6-S7-C8-C9 -72°; S7-C8-C9-O10 122°,0.000
2,C1-C2-N3-C4 179°; C2-N3-C4-C5 6°; C5-C6-S7-C8 3°; C6-S7-C8-C9 -71°; S7-C8-C9-O10 124°,0.003
3,C1-C2-N3-C4 180°; C2-N3-C4-C5 1°; C5-C6-S7-C8 174°; C6-S7-C8-C9 -78°; S7-C8-C9-O10 -126°,0.037
4,C1-C2-N3-C4 0°; C2-N3-C4-C5 38°; C5-C6-S7-C8 -5°; C6-S7-C8-C9 -68°; S7-C8-C9-O10 125°,0.044
5,C1-C2-N3-C4 179°; C2-N3-C4-C5 4°; C5-C6-S7-C8 154°; C6-S7-C8-C9 -63°; S7-C8-C9-O10 -1°,0.054

C=CNc1ccc(C)c(/N=C(\CN)c2[nH]nnc2C)c1

conformer,shape,energy above the lowest (eV)
1,C1-C2-N3-C4 -179°; C2-N3-C4-C5 180°; C7-C9-N10-C11 98°; N10-C11-C12-N13 -134°; C11-C12-N13-H32 -175°; hydrogen bond N15-H···N13 2.13 Å,0.000
2,C1-C2-N3-C4 -179°; C2-N3-C4-C5 3°; C7-C9-N10-C11 103°; N10-C11-C12-N13 -135°; C11-C12-N13-H32 68°; hydrogen bond N15-H···N13 2.12 Å,0.006
3,C1-C2-N3-C4 174°; C2-N3-C4-C5 -9°; C7-C9-N10-C11 97°; N10-C11-C12-N13 100°; C11-C12-N13-H32 171°,0.029
4,C1-C2-N3-C4 -175°; C2-N3-C4-C5 9°; C7-C9-N10-C11 99°; N10-C11-C12-N13 100°; C11-C12-N13-H32 173°,0.033
5,C1-C2-N3-C4 -175°; C2-N3-C4-C5 -175°; C7-C9-N10-C11 92°; N10-C11-C12-N13 97°; C11-C12-N13-H32 -67°,0.033